# Enthalpies of homolysis, computed (isolated molecules, 298.15 K, ±2 kJ/mol)

## C=Cc1csc(C=C)n1

bond: radicals formed, enthalpy of homolysis (kJ/mol)
- C-H: C=[C]c1nc(C=C)cs1 + [H], 438
- C-H: C=[C]c1csc(C=C)n1 + [H], 462
- C-H: [CH]=Cc1nc(C=C)cs1 + [H], 467
- C-H: [CH]=Cc1csc(C=C)n1 + [H], 471
- C-C: C=Cc1cs[c]n1 + [CH]=C, 488
- C-H: C=Cc1[c]sc(C=C)n1 + [H], 495
- C-C: [CH]=C + C=Cc1n[c]cs1, 502

## C=Cc1csc(C=O)n1

- C-H: C=Cc1csc([C]=O)n1 + [H], 388
- C-C: C=Cc1cs[c]n1 + [CH]=O, 406
- C-H: C=[C]c1csc(C=O)n1 + [H], 463
- C-H: [CH]=Cc1csc(C=O)n1 + [H], 470
- C-H: C=Cc1[c]sc(C=O)n1 + [H], 495
- C-C: [CH]=C + O=Cc1n[c]cs1, 502

## C=Cc1csc(CN)n1

- C-N: [CH2]c1nc(C=C)cs1 + [NH2], 304
- C-H: C=Cc1csc([CH]N)n1 + [H], 321
- C-C: C=Cc1cs[c]n1 + [CH2]N, 403
- N-H: C=Cc1csc(C[NH])n1 + [H], 418
- C-H: C=[C]c1csc(CN)n1 + [H], 462
- C-H: [CH]=Cc1csc(CN)n1 + [H], 471
- C-H: C=Cc1[c]sc(CN)n1 + [H], 494
- C-C: [CH]=C + NCc1n[c]cs1, 500

## C=Cc1csc(CO)n1

- C-H: C=Cc1csc([CH]O)n1 + [H], 332
- C-O: [CH2]c1nc(C=C)cs1 + [OH], 338
- C-C: C=Cc1cs[c]n1 + [CH2]O, 419
- O-H: C=Cc1csc(C[O])n1 + [H], 444
- C-H: C=[C]c1csc(CO)n1 + [H], 462
- C-H: [CH]=Cc1csc(CO)n1 + [H], 471
- C-H: C=Cc1[c]sc(CO)n1 + [H], 497
- C-C: [CH]=C + OCc1n[c]cs1, 503